Relaxed molecules: computed positions (pm); atoms in no particular order

atom x y z
O1 209.7 -235.3 -146.7
H2 23.2 -203.1 132.7
C3 101.5 124.8 116.8
H4 -366.0 13.8 254.4
H5 118.6 -158.4 -367.8
H6 158.2 80.4 -181.2
C7 -111.0 93.2 225.6
C8 -33.3 -23.7 -196.7
H9 -174.9 -112.2 244.2
C10 192.3 -120.3 -112.5
H11 310.9 4.4 13.2
C12 233.6 -71.7 25.5
H13 -106.2 -55.0 -408.7
C14 113.1 -50.9 -351.9
H15 -281.0 1.3 410.5
C16 14.5 -95.9 145.9
C17 -10.1 177.8 179.2
O18 -216.4 154.2 285.8
C19 -319.1 70.4 335.1
H20 276.2 -156.3 79.1
C21 122.5 -20.8 -201.2
H22 -392.5 136.4 380.2
H23 -82.5 49.0 -132.5
C24 -98.6 -44.5 209.0
H25 -68.0 -123.9 -171.9
H26 183.7 -0.5 -417.5
C27 115.8 -13.0 99.0
H28 179.0 191.5 81.5
H29 -21.2 284.3 193.6
H30 -39.1 105.3 -373.2
C31 -32.9 -0.8 -349.4

Bonds of each atom but hydrogen, with their lengths:
O1: C10 121.2
C3: C17 138.4, C27 139.7, H28 108.2
C7: C17 139.6, O18 135.8, C24 139.3
C8: C21 155.9, H23 108.8, H25 108.9, C31 154.4
C10: O1 121.2, C12 152.0, C21 150.5
C12: C10 152.0, H11 109.2, H20 108.8, C27 150.7
C14: H5 108.8, C21 154.0, H26 108.8, C31 154.4
C16: H2 108.4, C24 139.3, C27 139.0
C17: C3 138.4, C7 139.6, H29 108.0
O18: C7 135.8, C19 141.4
C19: H4 109.2, H15 109.1, O18 141.4, H22 108.5
C21: H6 109.2, C8 155.9, C10 150.5, C14 154.0
C24: C7 139.3, H9 107.9, C16 139.3
C27: C3 139.7, C12 150.7, C16 139.0
C31: C8 154.4, H13 108.8, C14 154.4, H30 108.9

Double bond: O1=C10
Aromatic bonds: C3:C17, C3:C27, C7:C17, C7:C24, C16:C24, C16:C27

SMILES: COc1ccc(CC(=O)C2CCC2)cc1

Atoms in the order of the SMILES: C19, O18, C7, C24, C16, C27, C12, C10, O1, C21, C14, C31, C8, C3, C17

---

atom x y z
H1 139.3 -297.7 -124.9
N2 -11.2 157.4 70.7
H3 80.1 -3.0 -184.2
C4 -287.0 70.6 119.5
H5 -165.3 213.9 109.8
O6 -262.7 200.8 125.2
H7 -157.5 -78.9 193.9
H8 108.5 318.6 18.8
C9 60.8 -96.3 -130.9
H10 169.3 -39.5 46.9
H11 -40.8 -126.4 -157.3
C12 119.3 212.2 37.3
H13 163.5 165.8 -50.8
H14 48.6 -164.6 72.7
O15 -397.7 24.8 130.7
H16 153.5 -220.3 -282.5
H17 261.8 -173.9 -151.4
C18 -32.3 31.8 63.8
C19 -167.8 -23.0 100.5
H20 187.8 199.3 121.2
H21 -198.1 -97.2 26.5
C22 68.5 -71.1 20.0
C23 159.5 -203.2 -175.2

Bonds of each atom but hydrogen, with their lengths:
N2: C12 145.4, C18 127.5
C4: O6 132.6, O15 120.3, C19 152.7
O6: C4 132.6, H5 99.5
C9: H3 109.2, H11 109.2, C22 153.2, C23 152.1
C12: N2 145.4, H8 108.5, H13 108.9, H20 109.1
O15: C4 120.3
C18: N2 127.5, C19 150.7, C22 150.6
C19: C4 152.7, H7 109.3, C18 150.7, H21 109.1
C22: C9 153.2, H10 109.0, H14 109.2, C18 150.6
C23: H1 108.9, C9 152.1, H16 108.8, H17 109.0

Double bonds: N2=C18, C4=O15

SMILES: CCC/C(CC(=O)O)=N\C

Atoms in the order of the SMILES: C23, C9, C22, C18, C19, C4, O15, O6, N2, C12

---

atom x y z
H1 253.3 -121.8 -20.8
H2 261.2 3.1 105.5
H3 -239.6 -143.1 -12.5
H4 106.0 18.2 -148.3
C5 58.4 50.3 -54.0
H6 205.6 -161.0 146.0
C7 204.8 -83.7 69.6
H8 -226.8 24.3 159.2
H9 -103.8 174.7 -166.9
H10 113.9 141.1 -24.6
H11 -373.2 55.0 -27.8
Si12 -241.3 2.5 13.6
O13 70.4 -49.9 44.8
B14 -88.6 90.3 -83.9

Bonds of each atom but hydrogen, with their lengths:
C5: H4 110.4, H10 110.4, O13 141.2, B14 155.3
C7: H1 109.4, H2 109.6, H6 108.7, O13 140.8
Si12: H3 147.9, H8 147.9, H11 147.9, B14 201.3
O13: C5 141.2, C7 140.8
B14: C5 155.3, H9 119.3, Si12 201.3

SMILES: COCB[SiH3]

Atoms in the order of the SMILES: C7, O13, C5, B14, Si12

---

atom x y z
N1 159.9 -34.2 -87.9
H2 114.1 -4.7 329.0
C3 -50.4 6.6 -10.1
O4 93.7 -97.4 314.7
C5 42.1 17.5 -115.6
O6 28.6 72.8 -240.6
F7 -193.1 60.1 -261.4
F8 -75.6 186.5 -390.0
C9 -15.9 -105.4 225.0
C10 21.2 -58.6 88.1
N11 144.0 -81.2 37.4
F12 -106.8 240.6 -184.0
H13 -43.8 -210.6 222.7
H14 -152.2 40.5 -5.4
H15 221.8 -122.9 85.1
H16 -102.1 -48.7 260.5
C17 -85.5 138.9 -267.7

Bonds of each atom but hydrogen, with their lengths:
N1: C5 131.6, N11 134.8
C3: C5 140.7, C10 137.9, H14 107.4
O4: H2 96.0, C9 141.9
C5: N1 131.6, C3 140.7, O6 137.4
O6: C5 137.4, C17 134.6
F7: C17 133.5
F8: C17 131.6
C9: O4 141.9, C10 149.4, H13 108.9, H16 109.1
C10: C3 137.9, C9 149.4, N11 134.8
N11: N1 134.8, C10 134.8, H15 100.3
F12: C17 133.4
C17: O6 134.6, F7 133.5, F8 131.6, F12 133.4

Aromatic bonds: N1:C5, N1:N11, C3:C5, C3:C10, C10:N11

SMILES: OCc1cc(OC(F)(F)F)n[nH]1

Atoms in the order of the SMILES: O4, C9, C10, C3, C5, O6, C17, F12, F7, F8, N1, N11

---

atom x y z
H1 90.0 68.4 -205.5
O2 -81.0 -287.8 276.1
H3 -81.2 136.4 121.7
H4 25.5 -317.0 20.7
O5 145.9 -127.4 -108.7
C6 -223.3 131.9 -232.0
C7 35.8 -119.4 -61.3
C8 8.3 100.5 -140.8
H9 187.7 -272.7 199.6
O10 -47.9 -14.7 -78.1
H11 -63.1 261.5 -269.8
S12 -27.1 -171.2 202.6
C13 3.5 199.5 98.9
C14 64.1 191.6 -33.5
H15 -258.9 42.2 -183.5
C16 150.8 -173.2 223.7
H17 -133.1 -235.1 3.3
C18 -96.9 171.3 -220.3
H19 168.9 -150.6 328.6
H20 195.4 -96.9 160.4
C21 -27.7 -222.4 27.0
H22 13.9 290.4 156.6
H23 -293.4 188.8 -291.1
O24 126.6 127.9 77.2
H25 117.4 278.0 -71.9

Bonds of each atom but hydrogen, with their lengths:
O2: S12 148.0
O5: C7 120.1
C6: H15 108.0, C18 132.9, H23 107.9
C7: O5 120.1, O10 135.1, C21 149.8
C8: H1 109.0, O10 142.7, C14 151.4, C18 149.7
O10: C7 135.1, C8 142.7
S12: O2 148.0, C16 179.2, C21 182.9
C13: H3 108.1, C14 145.8, H22 108.2, O24 144.1
C14: C8 151.4, C13 145.8, O24 142.2, H25 108.5
C16: H9 108.8, S12 179.2, H19 108.8, H20 108.7
C18: C6 132.9, C8 149.7, H11 108.3
C21: H4 108.7, C7 149.8, S12 182.9, H17 108.8
O24: C13 144.1, C14 142.2

Double bonds: O2=S12, O5=C7, C6=C18

SMILES: C=C[C@H](OC(=O)C[S@](C)=O)[C@H]1CO1

Atoms in the order of the SMILES: C6, C18, C8, O10, C7, O5, C21, S12, C16, O2, C14, C13, O24

---

atom x y z
N1 28.1 -72.1 -16.0
F2 -62.8 -325.8 117.1
O3 50.5 75.4 -198.5
H4 -218.2 27.8 171.9
H5 65.0 -214.1 222.5
H6 -166.2 189.4 -41.9
C7 -11.3 41.2 -80.5
C8 -115.7 98.7 -14.0
C9 143.4 173.9 -189.3
C10 -53.1 -90.6 93.2
F11 239.9 143.5 -102.7
F12 196.8 188.8 -308.8
C13 -36.6 -206.1 183.9
H14 -106.4 -197.5 266.8
H15 97.9 -135.9 -49.8
F16 90.7 289.6 -151.3
C17 -142.2 13.8 97.2

Bonds of each atom but hydrogen, with their lengths:
N1: C7 136.2, C10 137.3, H15 100.4
F2: C13 139.6
O3: C7 137.5, C9 135.7
C7: N1 136.2, O3 137.5, C8 136.5
C8: H6 107.5, C7 136.5, C17 142.4
C9: O3 135.7, F11 133.2, F12 131.7, F16 132.7
C10: N1 137.3, C13 147.8, C17 137.3
F11: C9 133.2
F12: C9 131.7
C13: F2 139.6, H5 109.0, C10 147.8, H14 108.7
F16: C9 132.7
C17: H4 107.5, C8 142.4, C10 137.3

Aromatic bonds: N1:C7, N1:C10, C7:C8, C8:C17, C10:C17

SMILES: FCc1ccc(OC(F)(F)F)[nH]1

Atoms in the order of the SMILES: F2, C13, C10, C17, C8, C7, O3, C9, F16, F12, F11, N1

---

atom x y z
N1 158.2 -211.6 112.6
C2 83.7 -42.0 -45.3
H3 129.0 -72.2 -140.1
H4 0.4 80.6 -281.0
O5 -43.2 -236.8 13.7
H6 -120.9 -34.0 -99.4
H7 -112.7 193.6 -206.9
H8 157.0 19.7 7.2
C9 -88.2 114.8 50.6
N10 -91.8 28.5 168.4
H11 -126.7 79.4 248.5
H12 -184.2 162.8 28.4
C13 57.1 -170.1 31.0
H14 -154.2 -49.7 152.7
C15 -23.0 134.4 -189.1
C16 -43.2 37.9 -73.0
H17 136.9 -289.5 172.5
H18 59.0 203.3 -168.5
H19 222.9 -143.6 147.6
H20 -16.2 194.7 70.2

Bonds of each atom but hydrogen, with their lengths:
N1: C13 136.4, H17 100.5, H19 100.2
C2: H3 109.3, H8 109.3, C13 151.5, C16 152.5
O5: C13 121.7
C9: N10 146.1, H12 109.6, C16 152.4, H20 109.3
N10: C9 146.1, H11 101.1, H14 101.3
C13: N1 136.4, C2 151.5, O5 121.7
C15: H4 109.0, H7 108.9, C16 152.3, H18 109.1
C16: C2 152.5, H6 109.1, C9 152.4, C15 152.3

Double bond: O5=C13

SMILES: C[C@H](CN)CC(N)=O

Atoms in the order of the SMILES: C15, C16, C9, N10, C2, C13, N1, O5

---

atom x y z
C1 23.4 91.0 144.9
H2 215.6 -292.1 -41.3
H3 183.8 214.9 -43.5
H4 102.2 89.0 220.4
H5 226.7 -79.9 85.1
Si6 54.8 233.0 26.5
H7 -78.4 144.8 -166.4
C8 -105.4 -87.4 21.9
C9 126.2 -234.3 -23.4
C10 131.4 -114.9 47.6
H11 -195.8 -30.3 38.7
C12 -82.0 233.9 -103.3
H13 -206.6 -243.1 -87.2
C14 -112.3 -206.6 -49.3
Cl15 -3.6 -427.7 -160.3
C16 16.0 -40.0 71.7
F17 -206.4 234.1 -37.8
H18 -70.5 111.3 196.7
H19 -78.6 321.4 -168.1
C20 4.0 -279.1 -71.5
H21 55.5 361.9 98.6

Bonds of each atom but hydrogen, with their lengths:
C1: H4 109.1, Si6 187.5, C16 150.2, H18 109.1
Si6: C1 187.5, H3 147.9, C12 188.6, H21 147.7
C8: H11 108.2, C14 139.0, C16 139.5
C9: H2 108.0, C10 139.0, C20 138.8
C10: H5 108.2, C9 139.0, C16 139.7
C12: Si6 188.6, H7 109.2, F17 140.6, H19 108.9
C14: C8 139.0, H13 108.0, C20 138.8
Cl15: C20 173.3
C16: C1 150.2, C8 139.5, C10 139.7
F17: C12 140.6
C20: C9 138.8, C14 138.8, Cl15 173.3

Aromatic bonds: C8:C14, C8:C16, C9:C10, C9:C20, C10:C16, C14:C20

SMILES: FC[SiH2]Cc1ccc(Cl)cc1

Atoms in the order of the SMILES: F17, C12, Si6, C1, C16, C8, C14, C20, Cl15, C9, C10